## Bond dissociation enthalpy by substituent (computed, isolated molecules, 298.15 K, ±0.02 eV)

substituent      molecule            product                     bond dissociation enthalpy (eV)
methylthio       CSc1cocc1Cl         CSc1co[c]c1Cl + [H]         5.244
methoxy          COc1cocc1Cl         COc1co[c]c1Cl + [H]         5.250
tert-butyl       CC(C)(C)c1cocc1Cl   CC(C)(C)c1co[c]c1Cl + [H]   5.252
isopropyl        CC(C)c1cocc1Cl      CC(C)c1co[c]c1Cl + [H]      5.252
cyclopropyl      Clc1cocc1C1CC1      Clc1[c]occ1C1CC1 + [H]      5.253
ethyl            CCc1cocc1Cl         CCc1co[c]c1Cl + [H]         5.256
mercapto         Sc1cocc1Cl          Sc1co[c]c1Cl + [H]          5.257
methyl           Cc1cocc1Cl          Cc1co[c]c1Cl + [H]          5.258
aminomethyl      NCc1cocc1Cl         NCc1co[c]c1Cl + [H]         5.259
benzyl           Clc1cocc1Cc1ccccc1  Clc1[c]occ1Cc1ccccc1 + [H]  5.261
phenyl           Clc1cocc1-c1ccccc1  Clc1[c]occ1-c1ccccc1 + [H]  5.265
fluoro           Fc1cocc1Cl          Fc1co[c]c1Cl + [H]          5.266
hydroxymethyl    OCc1cocc1Cl         OCc1co[c]c1Cl + [H]         5.269
bromo            Clc1cocc1Br         Clc1[c]occ1Br + [H]         5.273
chloro           Clc1cocc1Cl         Clc1[c]occ1Cl + [H]         5.273
carbamoyl        NC(=O)c1cocc1Cl     NC(=O)c1co[c]c1Cl + [H]     5.280
ethynyl          C#Cc1cocc1Cl        C#Cc1co[c]c1Cl + [H]        5.281
acetyl           CC(=O)c1cocc1Cl     CC(=O)c1co[c]c1Cl + [H]     5.282
methoxycarbonyl  COC(=O)c1cocc1Cl    COC(=O)c1co[c]c1Cl + [H]    5.290
formyl           O=Cc1cocc1Cl        O=Cc1co[c]c1Cl + [H]        5.295